## Reaction thermochemistry (calculated, isolated molecules, 298.15 K, from a machine-learned potential, ±2 kJ/mol)

reaction	reaction enthalpy (kJ/mol)	Gibbs energy of reaction (kJ/mol)
CC#CC + ClCl → CC#CCCl + Cl	-102.4	-105.5
CC#CC + C → C#CC + CC	27.0	27.2
CC#CC + [H][H] → CC=CC	-159.2	-121.1
CC#CC#CC + C → C#CC#CC + CC	32.2	32.5
CC#CC#CC + ClCl → CC#CC#CCCl + Cl	-98.4	-101.5
CC#CC#CC + [H][H] → CC#CC=CC	-156.9	-123.9
CC#CC#CC + C → C#CC + CC#CC	37.4	33.5
CC#CC#CCCC#N + O → CC#CC#CCCC(N)=O	-74.4	-26.1
CC#CC#CCCC#N + ClCl → N#CCCC#CC#CCCl + Cl	-96.2	-92.8
CC#CC#CCCC#N + ClCl → CC#CC#CCC(Cl)C#N + Cl	-96.1	-93.1
CC#CC#CCCC#N + [H][H] → CC=CC#CCCC#N	-159.5	-119.2